Enthalpies of isomers (calculated, isolated molecules, 298.15 K)

**C11H25BO3SSi (±0.3 kcal/mol)**

isomer: enthalpy above the lowest of these (kcal/mol)
- CCOC[Si](C)(C)OB(O)[C@H]1CCCC[C@@H]1S: 5.1
- CCOC[Si](C)(C)OB(O)[C@H]1CCCC[C@H]1S: 0.0

**C7H11ClN2S (±0.5 kcal/mol)**

- C[C@H](c1cc(Cl)ns1)N(C)C: 7.5
- N#C[C@H]1C[C@H](Cl)C[C@@H](N)CS1: 0.0

**C9H15BO3 (±0.2 kcal/mol)**

- C=CO[C@H](/C=C\B(O)O)C1CCC1: 1.4
- C=CO[C@H](/C=C/B(O)O)C1CCC1: 0.0

**C5H7NO2S (±0.19 kcal/mol)**

- CS(=O)(=O)/C=C\CC#N: 2.7
- CS(=O)(=O)/C=C/CC#N: 0.0